Proton affinities (calculated, gas phase, 298.15 K, from a machine-learned potential, ±0.5 kcal/mol):

(2-oxopropyl)cyclobutane (CC(=O)CC1CCC1)

ion formed	atom	proton affinity (kcal/mol)
CC(=[OH+])CC1CCC1	O	200.4

acetamidocyclobutane (CC(=O)NC1CCC1)

ion formed	atom	proton affinity (kcal/mol)
CC(=[OH+])NC1CCC1	O	216.4

CC(=O)NC1CCC1F

ion formed	atom	proton affinity (kcal/mol)
CC(=[OH+])NC1CCC1F	O	215.1

CC(C)C1CCC1C#N

ion formed	atom	proton affinity (kcal/mol)
CC(C)C1CCC1C#[NH+]	N	196.2

CC(C)C1CCC1CN

ion formed	atom	proton affinity (kcal/mol)
CC(C)C1CCC1C[NH3+]	N	223.1

CC1CCC1C(N)=O

ion formed	atom	proton affinity (kcal/mol)
CC1CCC1C(N)=[OH+]	O	213.7

CC1CCC1CC(=O)O

ion formed	atom	proton affinity (kcal/mol)
CC1CCC1CC(O)=[OH+]	O	196.6

CCC1CCC1C#N

ion formed	atom	proton affinity (kcal/mol)
CCC1CCC1C#[NH+]	N	195.8

CCC1CCC1P(C)C

ion formed	atom	proton affinity (kcal/mol)
CCC1CCC1[PH+](C)C	P	233.8